**Computed deprotonation enthalpies of CCCC(=O)Nc1cccc(N)c1 (gas phase, 298.15 K, ±0.02 eV)**

ion formed,atom,deprotonation enthalpy (eV)
CCCC(=O)[N-]c1cccc(N)c1,N,15.142
CCCC(=O)Nc1cccc([NH-])c1,N,15.627
CC[CH-]C(=O)Nc1cccc(N)c1,C,15.924